Calculated enthalpies of isomers (gas phase, 298.15 K)

**C8H18O2Si (±0.5 kcal/mol)**

{"isomer": "C[Si](C)(C)[C@@]1(CO)CCCO1", "delta_h_relative_to_the_lowest_isomer_listed_kcal_per_mol": 0.0}
{"isomer": "C[C@@H](CO)[C@@H]1O[C@H]1[Si](C)(C)C", "delta_h_relative_to_the_lowest_isomer_listed_kcal_per_mol": 17.1}

**C7H11NO4 (±0.5 kcal/mol)**

{"isomer": "CC(=O)NCC(=O)COC(C)=O", "delta_h_relative_to_the_lowest_isomer_listed_kcal_per_mol": 0.0}
{"isomer": "COC(=O)CC(=O)CNC(C)=O", "delta_h_relative_to_the_lowest_isomer_listed_kcal_per_mol": 2.2}
{"isomer": "CO/C(O)=C/C(=O)CNC(C)=O", "delta_h_relative_to_the_lowest_isomer_listed_kcal_per_mol": 7.9}
{"isomer": "CC(=O)O/C(O)=C/C(=O)CCN", "delta_h_relative_to_the_lowest_isomer_listed_kcal_per_mol": 11.3}
{"isomer": "CC(=O)OCC(=O)/C=C(\\O)CN", "delta_h_relative_to_the_lowest_isomer_listed_kcal_per_mol": 13.5}
{"isomer": "COC/C(O)=C/C(=O)CC(N)=O", "delta_h_relative_to_the_lowest_isomer_listed_kcal_per_mol": 16.2}
{"isomer": "COC(=O)CC(=O)/C=C(\\O)CN", "delta_h_relative_to_the_lowest_isomer_listed_kcal_per_mol": 16.3}
{"isomer": "COCCC(=O)/C=C(\\O)C(N)=O", "delta_h_relative_to_the_lowest_isomer_listed_kcal_per_mol": 17.2}
{"isomer": "CN(C)CC(=O)/C=C(\\O)C(=O)O", "delta_h_relative_to_the_lowest_isomer_listed_kcal_per_mol": 21.2}
{"isomer": "COCCC(=O)C(=O)CC(N)=O", "delta_h_relative_to_the_lowest_isomer_listed_kcal_per_mol": 22.5}
{"isomer": "CC(C)CC(=O)/C=C(\\O)[N+](=O)[O-]", "delta_h_relative_to_the_lowest_isomer_listed_kcal_per_mol": 81.9}
{"isomer": "CC(C)CC(=O)C(=O)C[N+](=O)[O-]", "delta_h_relative_to_the_lowest_isomer_listed_kcal_per_mol": 83.7}

**C5H7NO (±0.17 kcal/mol)**

{"isomer": "C[C@@H](O)/C=C/C#N", "delta_h_relative_to_the_lowest_isomer_listed_kcal_per_mol": 0.0}
{"isomer": "C[C@@H](O)/C=C\\C#N", "delta_h_relative_to_the_lowest_isomer_listed_kcal_per_mol": 0.1}

**C18H19N3OS (±1 kcal/mol)**

{"isomer": "CC(=O)[C@@H]1c2csnc2CC[C@H]1CCc1cncc2c[nH]cc12", "delta_h_relative_to_the_lowest_isomer_listed_kcal_per_mol": 0.0}
{"isomer": "CC(C)c1cc(NO)c2nccnc2c1SCc1ccccc1", "delta_h_relative_to_the_lowest_isomer_listed_kcal_per_mol": 29.2}

**C10H10O4 (±0.2 kcal/mol)**

{"isomer": "O=C(O)[C@@H](O)/C=C\\Oc1ccccc1", "delta_h_relative_to_the_lowest_isomer_listed_kcal_per_mol": 0.0}
{"isomer": "O=C(O)[C@@H](O)/C=C/Oc1ccccc1", "delta_h_relative_to_the_lowest_isomer_listed_kcal_per_mol": 0.4}

**C16H15NO (±0.3 kcal/mol)**

{"isomer": "CC(=O)C/C=C/C=C/C=C/c1ccc(C#N)cc1", "delta_h_relative_to_the_lowest_isomer_listed_kcal_per_mol": 0.0}
{"isomer": "CC(=O)C/C=C/C=C\\C=C\\c1ccc(C#N)cc1", "delta_h_relative_to_the_lowest_isomer_listed_kcal_per_mol": 1.7}
{"isomer": "CC(=O)C/C=C/C=C/C=C\\c1ccc(C#N)cc1", "delta_h_relative_to_the_lowest_isomer_listed_kcal_per_mol": 2.4}
{"isomer": "CC(=O)C/C=C/C=C\\C=C/c1ccc(C#N)cc1", "delta_h_relative_to_the_lowest_isomer_listed_kcal_per_mol": 4.4}